**Geometry (computed, gas phase, Å, at the energy minimum)**

23
C7H13NOS
H 0.10 0.36 -1.47
H -1.47 -1.50 0.63
H 1.32 0.91 -0.36
H -1.10 4.85 -1.23
O -1.27 0.86 1.28
H -2.76 2.49 0.29
H -0.52 -2.93 0.22
H 1.84 -2.74 -0.54
C -1.93 3.01 -0.19
C 0.38 0.35 -0.41
C 1.64 -1.71 -0.84
H -1.09 -1.87 -1.06
H 0.38 -0.68 2.19
H 2.58 -1.16 -0.80
H 2.03 -0.54 1.59
S -2.33 4.58 -0.78
C 0.59 -1.09 0.07
H 1.31 -2.13 1.81
N -0.77 2.48 -0.29
C -0.65 1.19 0.30
C -0.70 -1.89 -0.04
H 1.30 -1.73 -1.88
C 1.11 -1.11 1.51
SMILES: CC(C)(C)CC(=O)/N=C/S

17
C7H8ClF
H -2.47 -0.62 -1.87
C -0.82 -1.10 -0.51
F -3.38 -2.97 -2.34
H 1.25 -0.36 1.02
H 2.71 1.12 2.14
H -1.90 -3.55 -1.11
C -1.94 -1.42 -1.37
C 2.30 2.03 1.70
H -0.31 -1.92 -0.03
H -0.90 0.99 -0.77
Cl 3.63 2.82 0.79
H 2.03 2.73 2.49
C 1.15 1.73 0.81
C 0.73 0.48 0.56
C -0.39 0.16 -0.29
H 0.66 2.57 0.34
C -2.34 -2.68 -1.55
SMILES: F/C=C/C=C/C=C/CCl

17
C7H8ClF
H 1.31 -1.19 1.21
F 2.71 -3.68 -1.56
C 1.40 -1.90 -0.83
C -1.88 2.36 -0.27
C -0.41 0.83 1.09
H 2.71 -3.10 0.37
C 2.27 -2.87 -0.59
C -1.26 1.87 0.99
H -0.34 0.14 -0.99
H -0.03 0.59 2.07
Cl -3.66 2.04 -0.26
C 0.05 -0.02 0.01
H 1.03 -1.76 -1.84
H -1.54 2.40 1.89
C 0.93 -1.02 0.21
H -1.78 3.43 -0.37
H -1.49 1.87 -1.15
SMILES: F/C=C/C=C/C=C\CCl

17
C7H8ClF
H -0.04 0.08 -1.55
H 2.03 3.36 1.38
H -1.25 -1.87 -2.07
H 0.89 1.24 1.94
H -2.69 -2.77 -0.23
C -0.37 -0.54 -0.72
C -1.07 -1.64 -1.03
C 1.79 3.11 0.35
H -1.49 -2.32 0.98
F 2.22 4.03 -0.52
C 1.13 2.03 -0.05
Cl -0.85 -4.22 -0.25
C -0.00 -0.10 0.61
C 0.67 1.04 0.90
H 0.95 1.90 -1.11
C -1.63 -2.61 -0.06
H -0.28 -0.73 1.44
SMILES: F/C=C/C=C\C=C/CCl